Relaxed molecules, calculated positions (Å). Atoms in no particular order

atom x y z
H1 0.24 -0.97 3.21
H2 -0.74 2.00 -2.98
O3 2.03 -1.78 1.06
S4 0.96 0.06 2.74
C5 1.22 -0.66 1.07
C6 -0.62 0.46 -1.41
H7 -0.85 1.05 0.63
H8 -0.89 2.64 -1.27
C9 -0.16 -0.97 0.52
H10 1.42 -2.54 1.02
H11 1.68 0.15 0.50
C12 -1.01 0.17 0.02
H13 -0.75 -0.35 -2.11
H14 -2.05 -0.14 0.06
O15 0.62 1.17 -1.57
O16 -0.52 -2.13 0.46
C17 -0.60 1.83 -1.92

Bonds of each atom but hydrogen, with their lengths:
O3: C5 1.38, H10 0.98
S4: H1 1.34, C5 1.84
C5: O3 1.38, S4 1.84, C9 1.52, H11 1.09
C6: C12 1.51, H13 1.08, O15 1.44, C17 1.46
C9: C5 1.52, C12 1.51, O16 1.22
C12: C6 1.51, H7 1.08, C9 1.51, H14 1.09
O15: C6 1.44, C17 1.43
O16: C9 1.22
C17: H2 1.08, C6 1.46, H8 1.08, O15 1.43

Double bond: C9=O16

SMILES: O=C(C[C@H]1CO1)[C@H](O)S

Atoms in the order of the SMILES: O16, C9, C12, C6, C17, O15, C5, O3, S4

atom x y z
C1 -2.14 0.45 -0.53
H2 3.11 0.52 -0.93
H3 -0.81 0.45 2.68
H4 -0.39 1.28 0.37
H5 -2.25 -0.41 2.11
C6 -1.61 0.46 1.93
H7 2.53 1.36 -2.40
C8 0.91 -0.85 -0.67
H9 1.10 -1.77 -1.21
H10 -0.72 -1.76 0.47
C11 -0.18 -0.82 0.34
C12 -1.03 0.41 0.52
H13 1.68 -1.70 1.26
H14 -2.75 1.34 -0.41
O15 1.11 0.31 -1.42
H16 -1.71 0.45 -1.53
H17 1.63 0.13 1.18
H18 -2.79 -0.42 -0.43
H19 2.79 -0.40 -2.42
H20 -2.21 1.35 2.08
C21 2.46 0.45 -1.81
C22 1.26 -0.82 0.80

Bonds of each atom but hydrogen, with their lengths:
C1: C12 1.53, H14 1.09, H16 1.09, H18 1.09
C6: H3 1.10, H5 1.09, C12 1.53, H20 1.08
C8: H9 1.08, C11 1.49, O15 1.40, C22 1.51
C11: C8 1.49, H10 1.09, C12 1.51, C22 1.51
C12: C1 1.53, H4 1.09, C6 1.53, C11 1.51
O15: C8 1.40, C21 1.41
C21: H2 1.10, H7 1.09, O15 1.41, H19 1.10
C22: C8 1.51, C11 1.51, H13 1.08, H17 1.09

SMILES: CO[C@H]1C[C@H]1C(C)C

Atoms in the order of the SMILES: C21, O15, C8, C22, C11, C12, C1, C6

atom x y z
H1 -0.83 -0.69 1.86
H2 -0.23 1.61 1.26
H3 2.14 2.47 -0.50
H4 1.34 3.16 -1.93
H5 -1.76 -0.18 0.45
C6 1.18 2.77 -0.92
C7 -1.28 -2.60 -0.46
H8 1.73 -0.29 0.74
H9 -1.79 -2.11 -1.29
S10 0.12 1.32 -1.08
H11 -2.04 -2.81 0.30
H12 -0.82 -3.52 -0.80
C13 -0.25 -1.66 0.09
C14 -0.76 -0.43 0.80
C15 0.16 0.79 0.66
O16 0.94 -1.90 -0.02
H17 0.71 3.53 -0.31
O18 1.45 0.54 1.14

Bonds of each atom but hydrogen, with their lengths:
C6: H3 1.09, H4 1.09, S10 1.80, H17 1.08
C7: H9 1.09, H11 1.10, H12 1.08, C13 1.50
S10: C6 1.80, C15 1.82
C13: C7 1.50, C14 1.51, O16 1.22
C14: H1 1.09, H5 1.09, C13 1.51, C15 1.53
C15: H2 1.09, S10 1.82, C14 1.53, O18 1.40
O16: C13 1.22
O18: H8 0.96, C15 1.40

Double bond: C13=O16

SMILES: CS[C@H](O)CC(C)=O

Atoms in the order of the SMILES: C6, S10, C15, O18, C14, C13, C7, O16

atom x y z
H1 0.82 2.44 0.20
H2 -2.13 3.59 -0.56
H3 -0.90 -3.52 -0.62
C4 0.50 0.52 1.27
H5 2.73 -0.25 -0.01
O6 -0.59 -0.54 3.20
H7 3.11 -2.23 -1.41
H8 1.47 0.78 1.71
H9 -0.71 3.66 -1.66
O10 -1.15 3.69 1.62
C11 2.14 -2.08 -0.94
C12 -1.59 3.09 -1.36
N13 -1.03 1.64 2.65
H14 -1.62 1.85 3.43
O15 -0.29 0.92 -1.88
N16 1.34 -4.16 -1.88
H17 -2.23 2.90 -2.21
C18 0.70 -0.73 0.47
H19 0.50 -4.57 -2.26
C20 -0.78 2.54 1.65
C21 -0.43 0.40 2.47
H22 -1.28 -1.53 0.76
C23 0.01 1.82 0.57
S24 -1.07 1.49 -0.83
C25 -0.31 -1.67 0.29
H26 2.05 -4.07 -2.59
C27 1.93 -0.96 -0.15
C28 1.12 -3.01 -1.13
O29 -2.21 0.79 -0.31
C30 -0.11 -2.80 -0.49

Bonds of each atom but hydrogen, with their lengths:
C4: H8 1.10, C18 1.50, C21 1.52, C23 1.56
O6: C21 1.20
O10: C20 1.21
C11: H7 1.09, C27 1.39, C28 1.39
C12: H2 1.09, H9 1.09, H17 1.08, S24 1.76
N13: H14 1.00, C20 1.37, C21 1.39
O15: S24 1.43
N16: H19 1.01, H26 1.01, C28 1.39
C18: C4 1.50, C25 1.39, C27 1.40
C20: O10 1.21, N13 1.37, C23 1.52
C21: C4 1.52, O6 1.20, N13 1.39
C23: H1 1.09, C4 1.56, C20 1.52, S24 1.80
S24: C12 1.76, O15 1.43, C23 1.80, O29 1.44
C25: C18 1.39, H22 1.09, C30 1.39
C27: H5 1.08, C11 1.39, C18 1.40
C28: C11 1.39, N16 1.39, C30 1.40
O29: S24 1.44
C30: H3 1.08, C25 1.39, C28 1.40

Double bonds: O6=C21, O10=C20, O15=S24, S24=O29
Aromatic bonds: C11:C27, C11:C28, C18:C25, C18:C27, C25:C30, C28:C30

SMILES: CS(=O)(=O)[C@H]1C(=O)NC(=O)[C@H]1c1ccc(N)cc1

Atoms in the order of the SMILES: C12, S24, O15, O29, C23, C20, O10, N13, C21, O6, C4, C18, C27, C11, C28, N16, C30, C25